Computed isomers (isolated molecules, 298.15 K)

C10H12N6OS (±0.8 kcal/mol):

isomer: enthalpy above the lowest of these (kcal/mol)
NN[C@H](Nc1ccc(/C=N/O)cn1)c1ccns1: 48.6
CC(C)(CNC(=O)c1nnns1)c1cnccn1: 11.3
c1cnc(Oc2nsc3c2CCNCNC3)nn1: 37.1
CSc1nc(NC(=O)c2cc(CN)cnn2)c[nH]1: 0.0
CC(=O)Nc1cc(CCCc2nncs2)nnn1: 24.3
c1ncc2c(n1)CN(CCCc1nnon1)CS2: 54.4

C12H19NO2 (±0.2 kcal/mol):

CO/C(CC(C)(C)C)=N\Cc1ccco1: 4.9
CO/C(CC(C)(C)C)=N/Cc1ccco1: 0.0